# Bond dissociation enthalpies, computed (gas phase, 298.15 K, ±0.019 eV)

## NCC=CCF

bond: radicals formed; bond dissociation enthalpy (eV)
- C-N: [NH2] + [CH2]C=CCF; 3.083
- C-H: N[CH]C=CCF + [H]; 3.327
- C-H: NCC=C[CH]F + [H]; 3.671
- C-C: [CH2]N + [CH]=CCF; 4.090
- C-F: [CH2]C=CCN + [F]; 4.228
- N-H: [NH]CC=CCF + [H]; 4.334
- C-C: [CH]=CCN + [CH2]F; 4.445
- C-H: NC[C]=CCF + [H]; 4.699
- C-H: NCC=[C]CF + [H]; 4.777

## CC(C)CC1CN1

- C-C: C[CH]C + [CH2]C1CN1; 3.672
- C-C: [CH3] + C[CH]CC1CN1; 3.830
- N-H: CC(C)CC1C[N]1 + [H]; 4.093
- C-C: [CH2]C(C)C + [CH]1CN1; 4.174
- C-H: C[C](C)CC1CN1 + [H]; 4.206
- C-H: CC(C)[CH]C1CN1 + [H]; 4.216
- C-H: [CH2]C(C)CC1CN1 + [H]; 4.406
- C-H: CC(C)C[C]1CN1 + [H]; 4.474
- C-H: CC(C)CC1[CH]N1 + [H]; 4.545